Conformers, calculated (gas phase, atoms numbered as in the SMILES, hydrogens last, ±0.1 kcal/mol)

N=C(CC(F)(F)F)OCN

| conformer | shape | ΔE (kcal/mol) |
| --- | --- | --- |
| 1 | N1-C2-C3-C4 -70°; C2-C3-C4-F5 66°; N1-C2-O8-C9 0°; C2-O8-C9-N10 72°; O8-C9-N10-H16 58° | 0.00 |
| 2 | N1-C2-C3-C4 -80°; C2-C3-C4-F5 -176°; N1-C2-O8-C9 4°; C2-O8-C9-N10 -73°; O8-C9-N10-H16 65° | 0.24 |
| 3 | N1-C2-C3-C4 79°; C2-C3-C4-F5 -64°; N1-C2-O8-C9 -2°; C2-O8-C9-N10 -177°; O8-C9-N10-H16 61° | 1.62 |
| 4 | N1-C2-C3-C4 -107°; C2-C3-C4-F5 56°; N1-C2-O8-C9 3°; C2-O8-C9-N10 179°; O8-C9-N10-H16 61° | 3.99 |
| 5 | N1-C2-C3-C4 107°; C2-C3-C4-F5 -55°; N1-C2-O8-C9 2°; C2-O8-C9-N10 77°; O8-C9-N10-H16 -63° | 4.37 |

17
N=C(CC(F)(F)F)OCN conformer 1, 0.00 kcal/mol
N 0.970 0.391 1.098
C -0.141 0.090 0.563
C -0.896 -1.210 0.706
C -0.199 -2.351 0.011
F 0.979 -2.639 0.579
F -0.943 -3.460 0.061
F 0.036 -2.082 -1.276
O -0.802 0.934 -0.238
C -0.151 2.223 -0.465
N 1.002 2.181 -1.282
H 1.307 -0.373 1.674
H -1.886 -1.112 0.269
H -0.994 -1.478 1.756
H 0.103 2.631 0.508
H -0.934 2.806 -0.938
H 0.809 1.792 -2.193
H 1.740 1.659 -0.834

17
N=C(CC(F)(F)F)OCN conformer 2, 0.24 kcal/mol
N -0.172 -1.170 0.871
C 0.003 -0.038 0.321
C -0.548 1.289 0.784
C -1.991 1.469 0.384
F -2.426 2.685 0.730
F -2.786 0.577 0.989
F -2.170 1.336 -0.930
O 0.729 0.113 -0.792
C 1.239 -1.121 -1.384
N 2.302 -1.736 -0.681
H -0.772 -1.081 1.683
H -0.501 1.364 1.868
H 0.021 2.102 0.341
H 0.403 -1.810 -1.460
H 1.568 -0.800 -2.366
H 1.997 -2.051 0.228
H 3.102 -1.128 -0.587

17
N=C(CC(F)(F)F)OCN conformer 3, 1.62 kcal/mol
N 0.863 0.426 1.508
C 0.091 0.450 0.501
C -0.105 1.587 -0.473
C 1.005 1.654 -1.491
F 2.185 1.930 -0.921
F 1.145 0.507 -2.159
F 0.765 2.616 -2.388
O -0.672 -0.597 0.164
C -0.519 -1.779 1.003
N -1.325 -2.835 0.517
H 1.365 1.303 1.588
H -0.119 2.539 0.053
H -1.039 1.459 -1.011
H -0.804 -1.505 2.014
H 0.532 -2.056 0.992
H -1.063 -3.107 -0.418
H -2.305 -2.594 0.521

17
N=C(CC(F)(F)F)OCN conformer 4, 3.99 kcal/mol
N -0.859 0.451 -1.755
C -0.475 -0.157 -0.709
C -1.394 -1.128 -0.024
C -1.953 -0.605 1.277
F -2.581 0.562 1.117
F -1.013 -0.425 2.208
F -2.842 -1.473 1.776
O 0.709 -0.081 -0.066
C 1.680 0.857 -0.583
N 2.859 0.843 0.198
H -0.154 1.077 -2.129
H -0.865 -2.052 0.204
H -2.232 -1.333 -0.682
H 1.234 1.851 -0.565
H 1.915 0.576 -1.610
H 3.299 -0.065 0.189
H 2.672 1.101 1.155

FC(F)(F)O[C@]1(F)CCNCCC[C@H]1Br

| conformer | shape | ΔE (kcal/mol) |
| --- | --- | --- |
| 1 | F1-C2-O5-C6 163°; C2-O5-C6-F7 40° | 0.00 |
| 2 | F1-C2-O5-C6 -48°; C2-O5-C6-F7 -29° | 0.62 |
| 3 | F1-C2-O5-C6 -77°; C2-O5-C6-F7 32° | 0.71 |
| 4 | F1-C2-O5-C6 37°; C2-O5-C6-F7 154° | 2.96 |

FC(F)(F)O[C@]1(F)CCNCCC[C@@H]1Br

| conformer | shape | ΔE (kcal/mol) |
| --- | --- | --- |
| 1 | F1-C2-O5-C6 42°; C2-O5-C6-F7 37° | 0.00 |
| 2 | F1-C2-O5-C6 -44°; C2-O5-C6-F7 74° | 0.13 |
| 3 | F1-C2-O5-C6 79°; C2-O5-C6-F7 74° | 0.15 |
| 4 | F1-C2-O5-C6 77°; C2-O5-C6-F7 78° | 0.44 |
| 5 | F1-C2-O5-C6 38°; C2-O5-C6-F7 -67° | 1.37 |

C#CC(=O)/C(=C\C=C)c1ccc(F)cc1

| conformer | shape | ΔE (kcal/mol) |
| --- | --- | --- |
| 1 | C2-C3-C5-C6 -179°; C5-C6-C7-C8 -180°; C3-C5-C9-C10 -91° | 0.00 |
| 2 | C2-C3-C5-C6 -57°; C5-C6-C7-C8 -180°; C3-C5-C9-C10 -141° | 0.23 |
| 3 | C2-C3-C5-C6 -65°; C5-C6-C7-C8 -39°; C3-C5-C9-C10 -140° | 3.04 |
| 4 | C2-C3-C5-C6 119°; C5-C6-C7-C8 -42°; C3-C5-C9-C10 -33° | 3.77 |

CC(=O)Oc1ccoc1C=O

| conformer | shape | ΔE (kcal/mol) |
| --- | --- | --- |
| 1 | C1-C2-O4-C5 -165°; C2-O4-C5-C6 -122°; O8-C9-C10-O11 -178° | 0.00 |
| 2 | C1-C2-O4-C5 180°; C2-O4-C5-C6 -1°; O8-C9-C10-O11 0° | 0.78 |

17
CC(=O)Oc1ccoc1C=O conformer 1, 0.00 kcal/mol
C -1.247 -1.974 -1.809
C -0.934 -0.647 -1.204
O -1.678 0.270 -1.041
O 0.398 -0.607 -0.828
C 0.759 0.400 0.013
C 1.744 1.386 -0.243
C 1.803 2.130 0.895
O 0.934 1.681 1.824
C 0.290 0.606 1.281
C -0.688 -0.092 2.089
O -1.280 -1.079 1.699
H -2.203 -1.922 -2.317
H -0.458 -2.281 -2.490
H -1.300 -2.699 -0.998
H 2.319 1.518 -1.141
H 2.395 2.981 1.177
H -0.853 0.328 3.094

17
CC(=O)Oc1ccoc1C=O conformer 2, 0.78 kcal/mol
C 2.640 0.167 -1.546
C 1.170 -0.100 -1.463
O 0.456 -0.440 -2.359
O 0.743 0.106 -0.179
C -0.569 -0.067 0.161
C -1.713 -0.427 -0.608
C -2.734 -0.429 0.292
O -2.320 -0.106 1.531
C -0.982 0.119 1.455
C -0.239 0.490 2.644
O -0.726 0.623 3.746
H 2.974 0.005 -2.563
H 3.171 -0.493 -0.864
H 2.843 1.192 -1.240
H -1.767 -0.648 -1.654
H -3.783 -0.638 0.186
H 0.836 0.647 2.461

COC(=O)/C=C/C=C\C=C/Cl

| conformer | shape | ΔE (kcal/mol) |
| --- | --- | --- |
| 1 | C1-O2-C3-O4 0°; O2-C3-C5-C6 -180°; C5-C6-C7-C8 180°; C7-C8-C9-C10 -180° | 0.00 |
| 2 | C1-O2-C3-O4 0°; O2-C3-C5-C6 0°; C5-C6-C7-C8 -180°; C7-C8-C9-C10 180° | 0.78 |
| 3 | C1-O2-C3-O4 0°; O2-C3-C5-C6 -179°; C5-C6-C7-C8 39°; C7-C8-C9-C10 -173° | 3.30 |